Conformers of CC(=O)Oc1cnc(C)nc1, computed (gas phase, atoms numbered as in the SMILES, hydrogens last, ±0.4 kJ/mol)

{"conformer": "1", "shape": "C1-C2-O4-C5 178°; C2-O4-C5-C6 58°", "delta_e_kj_per_mol": 0.00}
{"conformer": "2", "shape": "C1-C2-O4-C5 0°; C2-O4-C5-C6 -92°", "delta_e_kj_per_mol": 19.72}